## Electron affinities of radicals (calculated, gas phase, 298.15 K, machine-learned potential, ±0.02 eV)

radical: anion | electron affinity (eV)
- [NH]CC1CCCNC1: [NH-]CC1CCCNC1 | 0.812
- [NH]CC1CCCCNO1: [NH-]CC1CCCCNO1 | 0.836
- [NH]CC1CCCOCC1: [NH-]CC1CCCOCC1 | 0.859
- NCC1CCC[N]C1: NCC1CCC[N-]C1 | 0.892
- NCC1CCCC[N]O1: NCC1CCCC[N-]O1 | 0.901
- [NH]CC1CNCNC1: [NH-]CC1CNCNC1 | 0.925
- [NH]CC1CCNC1F: [NH-]CC1CCNC1F | 0.957
- NCC1CCC[N]1: NCC1CCC[N-]1 | 0.968
- [NH]CC1CCCN1: [NH-]CC1CCCN1 | 0.976
- NCC1CCCCC[N]1: NCC1CCCCC[N-]1 | 1.082
- [NH]CC1CCCCCN1: [NH-]CC1CCCCCN1 | 1.085
- NCC1C[N]CNC1: NCC1C[N-]CNC1 | 1.181
- [NH]CC1CN1C(F)(F)F: [NH-]CC1CN1C(F)(F)F | 1.231